Calculated conformers (isolated molecules, atoms numbered as in the SMILES, hydrogens last, machine-learned potential, ±0.4 kJ/mol):

**CN[C@@]12C[C@H](CS(C)(=O)=O)CC[C@H]1CCCN2**

conformer: shape, relative energy (kJ/mol)
1: C1-N2-C3-C4 65°; C4-C5-C6-S7 81°; C5-C6-S7-C8 69°; N2 on C3 axial; N17 on C3 equatorial; C6 on C5 equatorial; C14 on C13 equatorial; N2 on C3 axial; C4 on C3 equatorial; C12 on C13 equatorial, 0.0
2: C1-N2-C3-C4 52°; C4-C5-C6-S7 75°; C5-C6-S7-C8 172°; N2 on C3 axial; N17 on C3 equatorial; C6 on C5 equatorial; C14 on C13 equatorial; N2 on C3 axial; C4 on C3 equatorial; C12 on C13 equatorial, 0.1
3: C1-N2-C3-C4 66°; C4-C5-C6-S7 171°; C5-C6-S7-C8 -52°; N2 on C3 axial; N17 on C3 equatorial; C6 on C5 equatorial; C14 on C13 equatorial; N2 on C3 axial; C4 on C3 equatorial; C12 on C13 equatorial, 3.6
4: C1-N2-C3-C4 64°; C4-C5-C6-S7 167°; C5-C6-S7-C8 -170°; N2 on C3 axial; N17 on C3 equatorial; C6 on C5 equatorial; C14 on C13 equatorial; N2 on C3 axial; C4 on C3 equatorial; C12 on C13 equatorial, 3.8

**N[C@@H]1CCc2nnc(/C=N/OCO)cc21**

1: H16-N1-C2-C3 -68°; N7-C8-C9-N10 179°; C9-N10-O11-C12 -178°; N10-O11-C12-O13 72°; O11-C12-O13-H26 -71°, 0.0
2: H16-N1-C2-C3 67°; N7-C8-C9-N10 179°; C9-N10-O11-C12 -172°; N10-O11-C12-O13 75°; O11-C12-O13-H26 64°, 3.6
3: H16-N1-C2-C3 -71°; N7-C8-C9-N10 -179°; C9-N10-O11-C12 178°; N10-O11-C12-O13 -72°; O11-C12-O13-H26 70°, 5.0
4: H16-N1-C2-C3 175°; N7-C8-C9-N10 180°; C9-N10-O11-C12 -178°; N10-O11-C12-O13 72°; O11-C12-O13-H26 -71°, 6.0
5: H16-N1-C2-C3 -67°; N7-C8-C9-N10 179°; C9-N10-O11-C12 -178°; N10-O11-C12-O13 -173°; O11-C12-O13-H26 66°, 12.4

**C[C@@H](c1ccnnc1)[C@@H]1COCC[C@H]1C#Cc1nnon1**

1: C1-C2-C3-C4 59°; C1-C2-C9-C10 174°; C2 on C9 axial; C15 on C14 axial, 0.0
2: C1-C2-C3-C4 52°; C1-C2-C9-C10 -57°; C2 on C9 axial; C15 on C14 axial, 8.3
3: C1-C2-C3-C4 -125°; C1-C2-C9-C10 -54°; C2 on C9 axial; C15 on C14 axial, 11.2
4: C1-C2-C3-C4 61°; C1-C2-C9-C10 174°, 16.9

**C[C@@H](c1ccnnc1)[C@H]1COCC[C@H]1C#Cc1nnon1**

1: C1-C2-C3-C4 -117°; C1-C2-C9-C10 65°; C2 on C9 equatorial; C15 on C14 axial, 0.0
2: C1-C2-C3-C4 61°; C1-C2-C9-C10 61°; C2 on C9 equatorial; C15 on C14 axial, 2.1
3: C1-C2-C3-C4 67°; C1-C2-C9-C10 49°; C2 on C9 axial; C15 on C14 equatorial, 9.9
4: C1-C2-C3-C4 65°; C1-C2-C9-C10 52°; C2 on C9 axial; C15 on C14 equatorial, 10.4
5: C1-C2-C3-C4 28°; C1-C2-C9-C10 180°; C2 on C9 equatorial; C15 on C14 axial, 11.8

**C#C[C@@]1(C(F)F)C[C@@H](F)C[C@@H](S(C)(=O)=O)C1**

1: C2-C3-C4-F5 66°; C10-C11-S12-C13 -64°; C2 on C3 equatorial; C4 on C3 axial; F9 on C8 equatorial; S12 on C11 equatorial, 0.0
2: C2-C3-C4-F5 -178°; C10-C11-S12-C13 59°; C2 on C3 equatorial; C4 on C3 axial; F9 on C8 equatorial; S12 on C11 equatorial, 3.2
3: C2-C3-C4-F5 -58°; C10-C11-S12-C13 -61°; C2 on C3 equatorial; C4 on C3 axial; F9 on C8 equatorial; S12 on C11 equatorial, 8.1
4: C2-C3-C4-F5 61°; C10-C11-S12-C13 63°; C2 on C3 equatorial; C4 on C3 axial; F9 on C8 equatorial; S12 on C11 equatorial, 9.0
5: C2-C3-C4-F5 -173°; C10-C11-S12-C13 -169°, 14.1

**C#C[C@@]1(C(F)F)C[C@H](F)C[C@H](S(C)(=O)=O)C1**

1: C2-C3-C4-F5 179°; C10-C11-S12-C13 175°; C2 on C3 axial; C4 on C3 equatorial; F9 on C8 equatorial; S12 on C11 equatorial, 0.0
2: C2-C3-C4-F5 -179°; C10-C11-S12-C13 62°; C2 on C3 axial; C4 on C3 equatorial; F9 on C8 equatorial; S12 on C11 equatorial, 0.3
3: C2-C3-C4-F5 65°; C10-C11-S12-C13 -60°; C2 on C3 axial; C4 on C3 equatorial; F9 on C8 equatorial; S12 on C11 equatorial, 1.5
4: C2-C3-C4-F5 66°; C10-C11-S12-C13 -64°, 16.0
5: C2-C3-C4-F5 -61°; C10-C11-S12-C13 171°, 19.3